Computed reaction enthalpies from bond strengths (gas phase, 298.15 K, bond dissociation enthalpies in kcal/mol, machine-learned potential, ±0.6 kcal/mol)

CC(=O)NCC(=O)c1ccccc1 + Br (hydrogen bromide) → O=C(CBr)c1ccccc1 + CC(N)=O (acetamide)
Broken: C-N in CC(=O)NCC(=O)c1ccccc1 91.9, Br-H in Br (hydrogen bromide) 87.2
Formed: C-Br in O=C(CBr)c1ccccc1 62.6, N-H in CC(N)=O (acetamide) 111.6
ΔH = 179.1 - 174.2 = 4.9 kcal/mol